**Reaction thermochemistry (computed, gas phase, 298.15 K, machine-learned potential, ±3 kJ/mol)**

reaction: type | reaction enthalpy (kJ/mol)
C#CC1(N(C)c2nnc[nH]2)CC1F + ClCl (chlorine) -> C#CC1(N(C)c2nnc(Cl)[nH]2)CC1F + Cl (hydrogen chloride): chlorination of the aromatic ring | -111